**Enthalpies of isomers of C13H18N4O5S, calculated (isolated molecules, 298.15 K, machine-learned potential, ±1.4 kJ/mol)**

isomer: relative enthalpy (kJ/mol)
COc1cccc([C@H](C#N)O[C@]2(C)NOC[C@]2(N)S(N)(=O)=O)c1: 0
COc1cccc([C@H](C#N)O[C@]2(C)NOC[C@@]2(N)S(N)(=O)=O)c1: 4
COc1cccc([C@H](C#N)O[C@@]2(C)NOC[C@@]2(N)S(N)(=O)=O)c1: 6
COc1cccc([C@H](C#N)O[C@@]2(C)NOC[C@]2(N)S(N)(=O)=O)c1: 5